Geometry and vibrations (computed, gas phase, Å, at the energy minimum):

CP(C)/C=C/[C@@H]1CCC[C@@]2(CO)[C@@H]1CCC[C@@H](N)[C@@H]2S(N)(=O)=O, C16H31N2O3PS:

54
C16H31N2O3PS
C 0.0766 -0.0766 0.0749
P 0.7959 3.9322 2.9062
C -0.3042 -1.4322 -2.0510
C -0.6519 -2.4184 1.7310
H -2.5115 -0.7299 0.5756
C 0.5239 1.2121 2.1965
O -1.7990 -3.6658 -2.2420
H -1.0313 2.5795 1.9420
H 3.0958 0.7487 -1.4500
C -0.1925 0.0335 1.5958
S -1.4660 -2.4742 -2.9598
H -0.3479 -2.1939 -4.8371
H 2.0498 -0.7218 -3.0531
C -0.4475 -2.5398 0.2228
H 1.9074 2.4209 4.4958
H 0.5928 -2.8251 0.0397
H -2.8914 -0.1412 -2.0838
H -0.9177 -3.8004 -4.6201
C -0.3232 4.3192 4.3142
N -0.3346 -0.1886 -4.2668
H 1.8935 -1.2069 -0.3813
H 1.6394 1.7006 -1.2463
H -1.0599 -3.3468 -0.1716
H -1.2600 0.2216 1.7300
H 1.7446 0.9415 -3.5102
H -0.5473 0.6897 -2.3533
H 0.1072 0.5871 -4.7411
C 0.1541 -1.2668 2.3130
H 0.0720 5.1731 4.8637
C -0.7417 -1.2392 -0.5564
C -2.2487 -0.9357 -0.4580
C 0.0117 -0.1121 -2.8345
H -0.4303 3.4710 4.9908
O -2.6528 0.1944 -1.2129
H -1.3346 -0.0862 -4.3874
C -0.0169 2.4309 2.3093
H -1.7101 -2.2711 1.9587
H -0.2916 0.8599 -0.3499
N -0.5249 -2.9678 -4.2015
C 2.0066 0.6840 -1.4109
C 2.2146 3.2300 3.8314
H 1.2243 -1.4698 2.1996
C 1.5860 -0.1700 -0.2222
H 2.1475 0.1714 0.6475
H -0.3660 -3.3604 2.2012
C 1.5098 0.1830 -2.7588
H -0.0361 -1.1614 3.3827
H 1.5381 1.0431 2.5472
H 2.9718 2.8615 3.1406
H 2.6645 4.0273 4.4223
H -1.3046 4.5938 3.9291
O -2.5601 -1.6351 -3.3908
H -2.8167 -1.8196 -0.7558
H 0.5935 -2.0532 -2.0552

Frequencies (harmonic, cm-1): 18, 34, 38, 70, 100, 105, 128, 143, 147, 159, 171, 185, 200, 204, 228, 230, 233, 239, 249, 260, 274, 292, 309, 315, 334, 344, 345, 354, 364, 386, 400, 415, 427, 456, 476, 494, 504, 530, 536, 541, 547, 588, 596, 662, 681, 718, 728, 760, 779, 788, 814, 824, 833, 836, 874, 879, 890, 907, 920, 923, 924, 929, 943, 964, 967, 982, 998, 1001, 1011, 1042, 1060, 1081, 1084, 1093, 1098, 1123, 1132, 1135, 1149, 1152, 1160, 1169, 1200, 1216, 1224, 1236, 1249, 1268, 1278, 1281, 1285, 1305, 1311, 1316, 1326, 1328, 1335, 1341, 1346, 1359, 1362, 1381, 1386, 1394, 1396, 1403, 1404, 1410, 1415, 1432, 1439, 1467, 1468, 1477, 1482, 1490, 1492, 1499, 1502, 1506, 1511, 1532, 1537, 1650, 1656, 3014, 3016, 3022, 3024, 3025, 3028, 3035, 3038, 3044, 3049, 3055, 3058, 3065, 3070, 3073, 3081, 3085, 3088, 3106, 3116, 3118, 3125, 3125, 3129, 3129, 3134, 3442, 3503, 3589, 3606, 3769
Zero-point energy: 1242 kJ/mol
Entropy at 298.15 K (vibrations below 60 cm^-1 counted as 60): 675.9 J/(mol K)
Rotational constants (GHz): 0.443, 0.117, 0.109

CP(C)/C=C\[C@@H]1CCC[C@@]2(CO)[C@@H]1CCC[C@H](N)[C@@H]2S(N)(=O)=O, C16H31N2O3PS:

54
C16H31N2O3PS
C 0.0528 -1.7223 0.6330
C -0.4364 -0.4127 -0.0126
O 2.2127 2.7370 -0.8934
H 0.4437 -0.5603 -3.3695
H -2.2948 0.4888 -0.6093
H -1.1194 2.9066 3.4642
O 1.9900 1.3628 1.1407
C -3.0358 0.0777 1.9195
H -1.9563 -2.5024 -1.0743
H 1.9373 -2.0105 -1.2228
H -0.7425 -2.0675 1.2946
C -0.2132 1.4239 -1.7219
C 0.3042 0.0267 -1.3022
H 1.2174 -0.6664 2.0747
C 2.6357 -1.5598 0.7252
H -0.2937 0.3767 0.7299
H -4.1399 1.9781 3.7554
N 4.1020 1.3587 -0.2087
H 1.3396 -2.4060 2.2020
H 3.0916 -2.5533 0.7724
H -3.5848 -0.2659 2.7939
N 3.9130 -1.2733 -1.3048
H -3.0442 -1.8449 1.1040
H -4.9045 2.4433 2.2214
H -1.2572 1.3539 -2.0055
H -0.1565 2.1133 -0.8781
C 1.3082 -1.5797 1.4905
C -1.3048 1.8689 3.1857
C 2.5426 -1.2313 -0.7623
H -3.8119 3.5652 3.0330
H 0.4104 -1.9292 -2.2696
H -0.3689 1.4520 2.8157
S 2.4718 1.5046 -0.1960
P -2.5791 1.8384 1.8572
C -3.9945 2.5134 2.8155
H -1.6264 1.3153 4.0691
H -1.9552 -0.2247 -3.1048
H 3.3343 -0.8789 1.2133
C -1.5217 -1.1341 -2.6862
C 1.8630 0.0966 -1.1712
H 4.3455 -2.1530 -1.0517
H 0.1767 -2.5129 -0.1112
C -1.9614 -0.4988 -0.2883
H -3.3321 -1.5437 -1.5832
O 0.4682 1.9404 -2.8511
H 2.2200 0.3469 -2.1758
H 3.8927 -1.2364 -2.3170
C -2.7309 -0.8130 0.9665
C -0.0208 -0.9453 -2.4593
H 1.1727 2.4955 -2.4999
H 4.4687 1.9635 -0.9320
H 4.3956 0.3928 -0.3766
C -2.2563 -1.5018 -1.4012
H -1.6670 -1.9126 -3.4369

Frequencies (harmonic, cm-1): 26, 37, 48, 72, 76, 104, 124, 144, 168, 175, 187, 194, 198, 207, 216, 221, 224, 228, 235, 263, 275, 284, 295, 305, 313, 331, 339, 356, 382, 389, 404, 437, 446, 457, 490, 506, 517, 528, 564, 571, 577, 595, 622, 644, 687, 722, 725, 740, 745, 757, 802, 803, 832, 835, 866, 886, 891, 900, 907, 917, 920, 926, 940, 970, 972, 975, 990, 1003, 1020, 1052, 1054, 1067, 1074, 1088, 1099, 1108, 1128, 1142, 1152, 1152, 1169, 1181, 1193, 1202, 1220, 1249, 1255, 1265, 1270, 1291, 1299, 1311, 1315, 1319, 1324, 1330, 1331, 1342, 1355, 1370, 1374, 1378, 1384, 1391, 1399, 1404, 1406, 1411, 1418, 1433, 1444, 1466, 1467, 1476, 1481, 1482, 1492, 1496, 1504, 1506, 1513, 1532, 1640, 1646, 1652, 3016, 3017, 3022, 3024, 3033, 3034, 3038, 3043, 3050, 3054, 3060, 3066, 3067, 3072, 3079, 3081, 3086, 3097, 3098, 3111, 3111, 3115, 3124, 3125, 3128, 3151, 3341, 3488, 3574, 3579, 3768
Zero-point energy: 1242 kJ/mol
Entropy at 298.15 K (vibrations below 60 cm^-1 counted as 60): 674.6 J/(mol K)
Rotational constants (GHz): 0.319, 0.177, 0.159

CP(C)/C=C\[C@@H]1CCC[C@@]2(CO)[C@H](S(N)(=O)=O)[C@H](N)CCC[C@@H]12, C16H31N2O3PS:

54
C16H31N2O3PS
H 2.0327 -2.1727 -3.5449
C -1.5338 1.5561 1.4060
C -0.6783 -2.6632 -4.7210
N 3.6374 0.9157 1.8979
C 1.3554 -1.3419 -3.3443
C 0.9173 1.1218 1.5851
H 0.1769 -0.6643 -0.6302
H 2.4540 1.0716 3.8507
C 1.3446 -1.1887 2.7603
H 0.6821 -3.0369 1.9237
H 4.3068 1.6672 1.7967
H -1.3169 2.5816 1.7089
H -1.3481 0.0133 -4.1065
H -3.2963 -0.5439 0.9835
H -0.4923 -1.9100 -5.4885
H 1.7174 -0.8178 -2.4605
C -0.0857 1.9719 -0.5706
O 2.7409 2.3517 0.1337
H -0.1985 0.1991 3.1095
C -0.6147 -0.4105 0.0787
H 1.3665 -0.6619 -4.1974
H 1.0771 -1.6480 3.7122
C 0.7528 -1.9968 1.6030
H -3.6490 1.8619 1.2307
C -0.6257 -1.5414 1.1269
H 0.9175 2.1620 1.9223
O 0.1629 3.3056 -0.1654
H 0.7177 1.5961 -1.2082
C -2.8298 1.5112 0.6011
H 1.0262 1.7365 4.2743
H -0.9767 2.0020 -1.1850
H 1.1188 3.3935 -0.0925
H -2.1442 -1.5519 -0.8337
H -1.2696 -1.2940 1.9754
C -1.9271 0.0836 -2.1003
O 2.5630 -0.1116 -0.1158
H -1.0951 -2.3980 0.6405
H -2.4858 0.9989 -2.2785
C -1.9624 -0.4830 -0.7017
H 1.4254 -1.9837 0.7475
H 2.4352 -1.2178 2.7210
H -4.0331 0.0739 -0.4810
C 0.8613 0.2538 2.8737
H -2.7793 2.2036 -0.2408
H -1.6930 0.9746 2.3150
C -3.1189 0.0966 0.1157
H -1.7166 -2.9855 -4.7826
C -0.3173 1.0144 0.6211
N 1.4832 0.8645 4.0423
H 4.0799 0.0073 1.8698
P -0.3288 -2.0176 -3.0359
H -0.0423 -3.5269 -4.9133
C -1.2908 -0.4774 -3.1369
S 2.4973 1.0556 0.7086

Frequencies (harmonic, cm-1): 33, 48, 56, 64, 70, 113, 116, 146, 158, 174, 190, 196, 198, 203, 207, 222, 224, 227, 242, 259, 267, 277, 284, 295, 320, 333, 337, 344, 375, 386, 416, 424, 445, 454, 478, 504, 508, 528, 548, 561, 579, 599, 622, 671, 680, 688, 717, 724, 734, 752, 764, 802, 834, 840, 860, 872, 887, 890, 893, 903, 913, 928, 934, 954, 966, 970, 988, 1006, 1019, 1040, 1051, 1068, 1078, 1098, 1099, 1105, 1108, 1124, 1140, 1152, 1155, 1166, 1176, 1200, 1225, 1226, 1238, 1255, 1266, 1283, 1302, 1309, 1311, 1316, 1320, 1330, 1337, 1344, 1359, 1366, 1378, 1378, 1386, 1390, 1398, 1401, 1405, 1413, 1415, 1433, 1438, 1467, 1468, 1477, 1481, 1483, 1495, 1497, 1502, 1504, 1515, 1531, 1590, 1643, 1664, 3022, 3024, 3024, 3027, 3042, 3043, 3045, 3045, 3050, 3052, 3055, 3059, 3069, 3074, 3081, 3082, 3092, 3098, 3109, 3111, 3111, 3118, 3125, 3127, 3128, 3172, 3506, 3518, 3596, 3630, 3781
Zero-point energy: 1241 kJ/mol
Entropy at 298.15 K (vibrations below 60 cm^-1 counted as 60): 679.0 J/(mol K)
Rotational constants (GHz): 0.320, 0.180, 0.160

CP(C)/C=C/c1[nH]ccc1/C(C#Cc1cc[nH]c1)=N/c1cnoc1, C18H17N4OP:

41
C18H17N4OP
H -4.0768 1.3668 4.5628
H -3.9502 1.8876 -1.6307
H 4.7039 -0.9694 -3.3440
C -3.1072 1.5300 -2.1946
C -1.9041 1.0021 -1.7642
C -1.5236 0.8321 -0.4137
C -1.1386 0.6786 -2.9281
C 4.4056 -0.9250 -2.2965
C 1.3034 -0.7696 1.7352
H 3.0085 -1.8646 2.2933
H -1.6991 0.9438 -5.0651
C -3.0958 2.7077 1.7723
C -0.8836 0.5509 2.1345
H 3.1275 -2.1277 0.1444
H -2.5195 3.0033 0.9137
H 0.0031 -0.2629 4.7366
H -3.8357 1.8641 -4.1343
H 5.0035 -1.6407 -1.7295
H 3.3661 -3.6166 -2.0315
C 1.5248 -0.7420 0.3050
N -1.6332 1.0143 3.0830
O -4.7533 2.7068 3.1508
H 4.6069 0.0792 -1.9275
N -4.2623 3.2601 1.9676
N 2.1643 -1.4102 2.5854
C -1.1903 0.7132 0.7465
C -2.7591 1.7803 2.8116
H 2.9189 -3.1453 -3.6815
C -1.9003 1.0206 -4.0124
C 0.2969 -0.2163 2.5306
C 2.6457 -3.0566 -2.6301
H 1.6565 -3.4911 -2.4962
N -3.0886 1.5336 -3.5541
H 0.8667 -0.0935 -0.2549
C 0.5929 -0.5454 3.8843
H 2.3072 -1.7107 4.6922
P 2.6054 -1.2778 -2.1651
H -0.1499 0.2513 -2.9446
C -3.8401 1.8571 3.6359
C 2.4560 -1.4400 -0.3698
C 1.7475 -1.2779 3.8827

Frequencies (harmonic, cm-1): 12, 16, 25, 37, 50, 54, 57, 64, 89, 94, 118, 147, 164, 181, 200, 209, 218, 227, 251, 260, 266, 296, 340, 353, 412, 424, 466, 477, 503, 520, 527, 577, 605, 624, 637, 650, 652, 671, 685, 716, 720, 723, 726, 747, 756, 791, 809, 810, 825, 835, 835, 880, 887, 887, 890, 901, 903, 908, 916, 934, 963, 968, 995, 1012, 1040, 1080, 1092, 1101, 1128, 1150, 1159, 1174, 1210, 1237, 1270, 1283, 1296, 1314, 1320, 1329, 1340, 1372, 1389, 1402, 1444, 1466, 1467, 1470, 1473, 1476, 1482, 1488, 1517, 1536, 1566, 1588, 1603, 1638, 1659, 2263, 3022, 3025, 3082, 3110, 3110, 3129, 3130, 3209, 3240, 3265, 3269, 3270, 3278, 3280, 3285, 3682, 3690
Zero-point energy: 828 kJ/mol
Entropy at 298.15 K (vibrations below 60 cm^-1 counted as 60): 682.6 J/(mol K)
Rotational constants (GHz): 0.248, 0.145, 0.095

CP(C)/C=C/c1[nH]ccc1/C(C#Cc1cc[nH]c1)=N\c1cnoc1, C18H17N4OP:

41
C18H17N4OP
N -3.1360 -5.5854 2.6904
H 1.9591 -2.6477 1.0368
C 0.9949 -0.7067 0.4870
H -1.4481 4.9971 -1.2029
C -1.5861 -3.0548 0.6782
H -3.7722 -4.6882 -0.3771
H -0.7821 3.3828 -1.5277
C 0.6855 1.8428 0.4739
H 2.8574 1.3100 2.0844
C -2.2145 -4.5967 2.5301
P 0.5230 4.6437 0.1283
H 1.1905 6.0101 -1.7586
H -1.0317 1.4022 -3.4789
C -3.4102 -4.8294 0.6253
C 1.5742 5.0925 -1.3135
C -3.8697 -5.7370 1.5408
H -3.2614 -6.1208 3.5281
H 1.5946 4.3015 -2.0638
C 1.9384 -1.5739 1.1070
C 1.8043 0.4543 -2.2099
O 0.9753 1.8645 -3.6149
H 2.5665 -0.0658 -1.6548
H -1.7150 3.6983 -0.0446
N -0.4401 -0.6486 -1.5348
C -0.0505 1.1630 -3.1096
N 2.1597 1.3904 -3.0456
H 3.6782 -1.0388 2.3931
H 2.5905 5.2863 -0.9720
C 0.3848 0.2601 -2.1910
C -2.3532 -4.0973 1.2493
H 2.3147 3.1163 0.8385
C 2.8237 -0.7831 1.7930
C 1.3251 0.5950 0.8376
H -4.6502 -6.4725 1.4732
C 1.2771 3.0479 0.5172
N 2.4453 0.5222 1.6194
H -1.5370 -4.3143 3.3151
C -0.1274 -1.1211 -0.3740
C -0.9965 4.1156 -0.7488
C -0.9500 -2.1607 0.1626
H -0.3311 1.7464 0.1133

Frequencies (harmonic, cm-1): 15, 23, 27, 30, 41, 55, 61, 80, 93, 116, 128, 134, 165, 195, 200, 206, 226, 231, 247, 261, 285, 320, 336, 387, 400, 416, 465, 478, 510, 522, 527, 590, 598, 616, 636, 644, 651, 666, 674, 686, 716, 722, 729, 742, 753, 792, 801, 807, 819, 828, 838, 867, 870, 877, 900, 902, 902, 914, 916, 925, 963, 968, 985, 1019, 1033, 1076, 1095, 1097, 1136, 1144, 1159, 1196, 1201, 1250, 1263, 1275, 1291, 1311, 1316, 1329, 1336, 1371, 1380, 1400, 1433, 1466, 1469, 1473, 1477, 1479, 1481, 1493, 1507, 1535, 1579, 1593, 1615, 1648, 1662, 2270, 3027, 3030, 3110, 3120, 3121, 3124, 3127, 3175, 3252, 3253, 3262, 3275, 3276, 3276, 3282, 3672, 3691
Zero-point energy: 828 kJ/mol
Entropy at 298.15 K (vibrations below 60 cm^-1 counted as 60): 676.4 J/(mol K)
Rotational constants (GHz): 0.391, 0.101, 0.097

CP(C)/C=C\c1[nH]ccc1/C(C#Cc1cc[nH]c1)=N/c1cnoc1, C18H17N4OP:

41
C18H17N4OP
C -1.1382 1.9051 -1.7943
H 2.3024 -2.5817 2.3111
C 3.5028 2.1970 -2.3410
C -2.2207 1.9752 -2.6167
H -4.5086 -2.2067 4.2284
C -2.8064 -1.7762 1.9493
C 4.6510 3.4836 -3.7883
H -3.5886 -3.2880 5.2959
H 0.4575 3.5131 -1.6525
C 1.4572 1.1091 -1.1075
C -0.4454 3.1239 -2.0886
O -2.1876 3.0906 -3.3571
H -3.8466 -1.4959 1.7954
C 2.4324 1.5780 -1.6544
H 2.4633 3.4791 -3.8557
C 1.7817 -0.9940 0.8369
H -4.6801 -3.9277 2.2992
C -3.5073 -2.5040 4.5435
H 6.5289 2.8771 -3.0329
H -2.2390 -0.3135 0.5674
C 4.8517 2.0244 -2.0989
C 0.2752 0.5383 -0.5260
C 0.4964 -0.5071 0.4700
C -1.8900 -1.0853 1.2396
N -1.0581 3.8277 -3.0014
C -0.4477 -1.2147 1.2258
H -3.7805 -5.1925 3.1629
P -2.5185 -3.1220 3.1271
C -3.6932 -4.3635 2.4610
H -0.1900 -2.7331 2.6468
H 5.3567 1.4114 -1.3752
H -3.0523 1.3128 -2.7760
H 5.0006 4.1535 -4.5522
H -3.0065 -1.6474 4.9906
C 3.3823 3.1288 -3.4194
H 2.7229 -0.6585 0.4389
N 5.5308 2.8072 -2.9810
C 1.5950 -1.9684 1.7828
N 0.2548 -2.0898 2.0065
N -0.9215 0.8847 -0.8759
H -3.3168 -4.7505 1.5159

Frequencies (harmonic, cm-1): 9, 18, 25, 29, 40, 41, 59, 69, 95, 128, 134, 144, 145, 184, 200, 214, 216, 221, 240, 263, 277, 316, 353, 404, 422, 459, 470, 513, 517, 546, 596, 611, 615, 635, 644, 650, 654, 669, 703, 704, 720, 723, 727, 732, 740, 784, 789, 800, 811, 834, 834, 873, 875, 881, 892, 901, 903, 913, 916, 937, 958, 971, 1010, 1023, 1030, 1080, 1097, 1105, 1134, 1150, 1159, 1191, 1200, 1224, 1262, 1271, 1308, 1316, 1329, 1344, 1364, 1379, 1392, 1399, 1447, 1466, 1466, 1472, 1473, 1476, 1481, 1491, 1507, 1536, 1570, 1591, 1610, 1638, 1652, 2264, 3026, 3028, 3101, 3115, 3115, 3133, 3133, 3195, 3256, 3257, 3270, 3276, 3276, 3279, 3281, 3524, 3692
Zero-point energy: 829 kJ/mol
Entropy at 298.15 K (vibrations below 60 cm^-1 counted as 60): 676.1 J/(mol K)
Rotational constants (GHz): 0.367, 0.096, 0.078